Enthalpies of isomers of C4H13BSi, calculated (gas phase, 298.15 K, ±0.3 kcal/mol)

| isomer | ΔH relative to the lowest isomer listed (kcal/mol) |
| --- | --- |
| BC[Si](C)(C)C | 0.0 |
| CC(C)BC[SiH3] | 22.4 |